Heats of reaction (computed, isolated molecules, 298.15 K, ±3 kJ/mol):

| reaction | reaction enthalpy (kJ/mol) |
| --- | --- |
| NS(=O)(=O)c1cc(CCO)cnc1Cl -> NS(=O)(=O)c1cc(CC=O)cnc1Cl + hydrogen ([H][H]) | 79.0 |
| NS(=O)(=O)c1cc(CCO)cnc1Cl + nitric acid (O[N+](=O)[O-]) -> NS(=O)(=O)c1cc(CCO)c([N+](=O)[O-])nc1Cl + water (O) | -106.4 |
| NS(=O)(=O)c1cc(CCO)cnc1Cl + methane (C) -> CCc1cnc(Cl)c(S(N)(=O)=O)c1 + methanol (CO) | 24.5 |
| NS(=O)(=O)c1cc(CCO)cnc1Cl -> C=Cc1cnc(Cl)c(S(N)(=O)=O)c1 + water (O) | 29.7 |
| FC(F)(F)C1CNc2ccccc2C1 + chlorine (ClCl) -> FC(F)(F)C1CNc2ccccc2C1Cl + hydrogen chloride (Cl) | -114.9 |
| FC(F)(F)C1CNc2ccccc2C1 + nitric acid (O[N+](=O)[O-]) -> O=[N+]([O-])c1ccc2c(c1)CC(C(F)(F)F)CN2 + water (O) | -134.9 |
| FC(F)(F)C1CNc2ccccc2C1 + methane (C) -> CC1CNc2ccccc2C1 + fluoroform (FC(F)F) | 35.2 |
| FC(F)(F)C1CNc2ccccc2C1 + chlorine (ClCl) -> FC(F)(F)C1Cc2ccccc2NC1Cl + hydrogen chloride (Cl) | -135.3 |